Electron affinities of radicals (computed, gas phase, 298.15 K, machine-learned potential, ±0.02 eV):

| radical | anion | electron affinity (eV) |
| --- | --- | --- |
| O=C1[CH]C([N+](=O)[O-])CN1C1CC1 | O=C1[CH-]C([N+](=O)[O-])CN1C1CC1 | 2.487 |
| [NH]CC1CCCC(CN)N1 | [NH-]CC1CCCC(CN)N1 | 1.014 |
| NCC1CCCC(CN)[N]1 | NCC1CCCC(CN)[N-]1 | 1.409 |
| C1=CN(c2ccncc2)C=C[N]1 | C1=CN(c2ccncc2)C=C[N-]1 | 1.368 |
| [O]CCc1cc(=O)c2ccccc2o1 | O=c1cc(CC[O-])oc2ccccc12 | 2.451 |
| CSc1cc([N+](=O)[O-])c([NH])[nH]1 | CSc1cc([N+](=O)[O-])c([NH-])[nH]1 | 2.532 |
| CSC1=CC([N+](=O)[O-])=C(N)[N]1 | CSc1cc([N+](=O)[O-])c(N)[n-]1 | 2.666 |
| CC(C)CC=C[NH] | CC(C)CC=C[NH-] | 1.176 |
| [O]c1cccnc1Cc1ccccc1 | [O-]c1cccnc1Cc1ccccc1 | 2.671 |
| N#C[CH]C=S | N#C[CH-]C=S | 3.107 |
| CSc1cccc(O[CH]S(C)(=O)=O)c1 | CSc1cccc(O[CH-]S(C)(=O)=O)c1 | 2.340 |
| [CH2]S(=O)(=O)COc1cccc(SC)c1 | [CH2-]S(=O)(=O)COc1cccc(SC)c1 | 2.665 |
| C=CC=C([CH]C(C)=O)C(=O)C(F)(F)F | C=CC=C([CH-]C(C)=O)C(=O)C(F)(F)F | 2.558 |
| [O]N=Cc1ccno1 | [O-]N=Cc1ccno1 | 2.308 |